# Geometry (calculated, isolated molecules, Å, at the energy minimum)

## C[Si](C)(C)CBC(=O)O, C5H13BO2Si

Rotational constants (GHz): 2.346, 0.743, 0.713

22
C[Si](C)(C)CBC(=O)O
C -1.925 0.142 -0.678
Si -0.115 0.592 -0.681
C 0.246 1.826 0.664
C 0.367 1.286 -2.345
C 0.961 -0.969 -0.404
B 0.235 -1.884 0.575
C 0.327 -1.650 2.138
O -0.399 -0.863 2.706
O 1.249 -2.375 2.804
H -2.147 -0.635 -1.410
H -2.236 -0.217 0.304
H -2.534 1.014 -0.922
H -0.317 2.745 0.496
H 1.306 2.086 0.690
H -0.034 1.429 1.639
H 0.146 0.581 -3.147
H 1.433 1.516 -2.382
H -0.181 2.207 -2.549
H 1.918 -0.579 -0.053
H 1.071 -1.409 -1.395
H -0.539 -2.713 0.214
H 1.168 -2.129 3.737

## CC(=O)N[C@@H]1CCS[C@@H]2[C@H](C)C[C@]21F, C10H16FNOS

Rotational constants (GHz): 1.009, 0.449, 0.363

30
CC(=O)N[C@@H]1CCS[C@@H]2[C@H](C)C[C@]21F
C 0.411 -1.257 -3.876
C 0.642 -1.373 -2.390
O 1.730 -1.660 -1.922
N -0.448 -1.133 -1.608
C -0.323 -1.022 -0.171
C -1.646 -1.402 0.510
C -1.633 -1.306 2.041
S -1.299 0.351 2.724
C 0.228 0.467 1.796
C 1.172 1.677 1.583
C 0.542 3.053 1.677
C 1.364 1.128 0.128
C 0.042 0.367 0.287
F -0.988 1.210 -0.150
H -0.643 -1.279 -4.143
H 0.843 -0.318 -4.218
H 0.934 -2.068 -4.375
H -1.261 -0.727 -2.037
H 0.475 -1.703 0.129
H -2.437 -0.760 0.121
H -1.887 -2.431 0.236
H -0.891 -1.992 2.455
H -2.607 -1.598 2.431
H 0.852 -0.382 2.090
H 2.066 1.634 2.203
H 1.249 3.811 1.338
H 0.275 3.279 2.709
H -0.356 3.124 1.070
H 1.381 1.858 -0.678
H 2.211 0.450 0.039

## COc1ccc(/C=C/c2ccncc2)cc1, C14H13NO

Rotational constants (GHz): 2.628, 0.166, 0.157

29
COc1ccc(/C=C/c2ccncc2)cc1
C 3.822 -3.887 1.901
O 3.208 -2.744 2.465
C 2.330 -2.070 1.680
C 1.727 -0.951 2.265
C 0.818 -0.198 1.553
C 0.476 -0.529 0.231
C -0.478 0.236 -0.567
C -1.091 1.375 -0.203
C -2.048 2.122 -1.017
C -2.530 1.690 -2.257
C -3.437 2.478 -2.947
N -3.903 3.652 -2.507
C -3.444 4.062 -1.323
C -2.535 3.346 -0.555
C 1.086 -1.648 -0.331
C 2.007 -2.421 0.374
H 3.079 -4.637 1.625
H 4.416 -3.623 1.024
H 4.473 -4.288 2.670
H 1.989 -0.697 3.282
H 0.363 0.656 2.034
H -0.687 -0.180 -1.547
H -0.875 1.812 0.765
H -2.214 0.750 -2.687
H -3.815 2.150 -3.907
H -3.824 5.012 -0.969
H -2.207 3.739 0.398
H 0.839 -1.928 -1.347
H 2.454 -3.279 -0.103

## COc1ccc(/C=C\c2ccncc2)cc1, C14H13NO

Rotational constants (GHz): 1.007, 0.292, 0.245

29
COc1ccc(/C=C\c2ccncc2)cc1
C 0.213 4.512 -0.674
O 1.353 3.712 -0.921
C 1.330 2.442 -0.441
C 0.277 1.893 0.286
C 0.356 0.572 0.719
C 1.467 -0.220 0.440
C 1.575 -1.615 0.893
C 0.614 -2.553 0.919
C -0.758 -2.452 0.396
C -1.815 -3.056 1.076
C -3.101 -2.968 0.556
N -3.401 -2.346 -0.586
C -2.379 -1.792 -1.248
C -1.064 -1.816 -0.809
C 2.530 0.365 -0.261
C 2.464 1.672 -0.706
H -0.685 4.063 -1.102
H 0.065 4.668 0.396
H 0.406 5.465 -1.155
H -0.599 2.475 0.526
H -0.465 0.158 1.288
H 2.552 -1.908 1.260
H 0.865 -3.508 1.366
H -1.642 -3.582 2.005
H -3.931 -3.422 1.083
H -2.629 -1.306 -2.182
H -0.287 -1.349 -1.397
H 3.414 -0.223 -0.469
H 3.277 2.120 -1.258

## C[Si](C)(CCl)NN[C@@H]1C[C@@H]([C@@H](Cl)[N+](=O)[O-])[C@H]1O, C8H17Cl2N3O3Si

Rotational constants (GHz): 0.668, 0.131, 0.128

34
C[Si](C)(CCl)NN[C@@H]1C[C@@H]([C@@H](Cl)[N+](=O)[O-])[C@H]1O
C -4.193 -0.191 0.945
Si -2.732 -0.992 0.126
C -2.218 -2.585 0.928
C -3.142 -1.388 -1.675
Cl -3.306 0.139 -2.614
N -1.429 0.138 0.178
N -0.343 -0.220 -0.672
C 0.918 0.180 -0.109
C 1.327 1.675 -0.014
C 2.756 1.271 -0.459
C 3.713 1.062 0.689
Cl 5.315 0.600 0.115
N 3.830 2.357 1.458
O 4.340 3.307 0.897
O 3.339 2.356 2.576
C 2.155 -0.075 -0.967
O 2.805 -1.279 -0.670
H -3.954 0.109 1.965
H -5.037 -0.881 0.990
H -4.515 0.693 0.394
H -2.070 -2.446 1.999
H -2.967 -3.366 0.788
H -1.279 -2.933 0.498
H -4.078 -1.931 -1.793
H -2.349 -1.960 -2.151
H -1.622 1.132 0.189
H -0.472 0.213 -1.584
H 1.030 -0.311 0.857
H 1.220 2.170 0.949
H 0.846 2.277 -0.785
H 3.235 1.909 -1.197
H 3.381 0.324 1.409
H 1.916 0.010 -2.031
H 3.580 -1.368 -1.231

## C[Si](C)(CCl)NN[C@@H]1C[C@H]([C@@H](Cl)[N+](=O)[O-])[C@@H]1O, C8H17Cl2N3O3Si

Rotational constants (GHz): 0.702, 0.147, 0.137

34
C[Si](C)(CCl)NN[C@@H]1C[C@H]([C@@H](Cl)[N+](=O)[O-])[C@@H]1O
C 2.504 -1.623 -0.703
Si 1.216 -1.148 -1.946
C 1.842 -0.029 -3.287
C 0.506 -2.725 -2.698
Cl -1.005 -2.334 -3.594
N -0.069 -0.285 -1.137
N -0.839 -1.161 -0.301
C -1.410 -0.495 0.847
C -2.139 0.872 0.766
C -1.547 1.181 2.159
C -1.055 2.575 2.383
Cl -2.393 3.730 2.479
N -0.277 2.691 3.676
O -0.503 1.868 4.547
O 0.519 3.609 3.746
C -0.453 0.107 1.902
O 0.719 0.675 1.362
H 3.287 -2.231 -1.158
H 2.971 -0.740 -0.267
H 2.052 -2.194 0.108
H 2.683 -0.488 -3.808
H 1.066 0.178 -4.024
H 2.186 0.920 -2.875
H 1.180 -3.201 -3.408
H 0.236 -3.454 -1.937
H -0.654 0.307 -1.718
H -1.571 -1.595 -0.856
H -2.054 -1.223 1.341
H -1.696 1.518 0.007
H -3.220 0.875 0.661
H -2.213 0.882 2.965
H -0.369 2.914 1.617
H -0.184 -0.518 2.751
H 0.684 0.541 0.400